# Bond strengths, computed (gas phase, 298.15 K, ±0.5 kcal/mol)

## CON1CCC(Cl)C1

bond: radicals formed, bond dissociation enthalpy (kcal/mol)
N-O: C[O] (methoxy radical) + ClC1CC[N]C1, 51.5
C-O: [CH3] (methyl radical) + [O]N1CCC(Cl)C1, 53.6
C-Cl: CON1C[CH]CC1 + [Cl] (chlorine atom), 83.2
C-H: CON1[CH]C(Cl)CC1 + [H] (hydrogen atom), 92.8
C-H: CON1[CH]CC(Cl)C1 + [H] (hydrogen atom), 94.4
C-H: CON1CC[C](Cl)C1 + [H] (hydrogen atom), 96.2
C-H: [CH2]ON1CCC(Cl)C1 + [H] (hydrogen atom), 96.5
C-H: CON1C[CH]C(Cl)C1 + [H] (hydrogen atom), 98.0

## CON1CCC(O)C1

N-O: C[O] (methoxy radical) + OC1CC[N]C1, 53.3
C-O: [CH3] (methyl radical) + [O]N1CCC(O)C1, 54.1
C-H: CON1[CH]C(O)CC1 + [H] (hydrogen atom), 93.8
C-H: CON1[CH]CC(O)C1 + [H] (hydrogen atom), 93.9
C-O: CON1C[CH]CC1 + [OH] (hydroxyl radical), 95.4
C-H: CON1CC[C](O)C1 + [H] (hydrogen atom), 96.7
C-H: [CH2]ON1CCC(O)C1 + [H] (hydrogen atom), 96.9
C-H: CON1C[CH]C(O)C1 + [H] (hydrogen atom), 98.5
O-H: CON1CCC([O])C1 + [H] (hydrogen atom), 105.6

## CON1CCC(SC)C1

N-O: C[O] (methoxy radical) + CSC1CC[N]C1, 52.4
C-O: [CH3] (methyl radical) + CSC1CCN([O])C1, 53.3
C-S: CON1C[CH]CC1 + C[S], 71.3
C-S: CON1CCC([S])C1 + [CH3] (methyl radical), 73.9
C-H: CON1CC[C](SC)C1 + [H] (hydrogen atom), 91.9
C-H: CON1[CH]C(SC)CC1 + [H] (hydrogen atom), 92.3
C-H: [CH2]SC1CCN(OC)C1 + [H] (hydrogen atom), 93.7
C-H: CON1[CH]CC(SC)C1 + [H] (hydrogen atom), 94.2
C-H: [CH2]ON1CCC(SC)C1 + [H] (hydrogen atom), 96.3
C-H: CON1C[CH]C(SC)C1 + [H] (hydrogen atom), 97.9

## CON1CCCC1

N-O: C[O] (methoxy radical) + C1CC[N]C1, 51.7
C-O: [CH3] (methyl radical) + [O]N1CCCC1, 52.0
C-H: CON1[CH]CCC1 + [H] (hydrogen atom), 93.3
C-H: [CH2]ON1CCCC1 + [H] (hydrogen atom), 96.1
C-H: CON1C[CH]CC1 + [H] (hydrogen atom), 97.9